Conformers (calculated, isolated molecules, atoms numbered as in the SMILES, hydrogens last, from a machine-learned potential, ±0.1 kcal/mol)

CN(C)[C@]12CCCO[C@H]1CCC[C@@H](Cl)C2:

conformer	shape	relative energy (kcal/mol)
1	C1-N2-C4-C5 -66°	0.00
2	C1-N2-C4-C5 67°; N2 on C4 axial; C15 on C4 equatorial; C10 on C9 axial	1.99
3	C1-N2-C4-C5 -78°; N2 on C4 axial; C15 on C4 equatorial; C10 on C9 axial	2.96
4	C1-N2-C4-C5 65°	3.26
5	C1-N2-C4-C5 -51°	3.58

CN(C)[C@]12CCCO[C@@H]1CCC[C@@H](Cl)C2:

conformer	shape	relative energy (kcal/mol)
1	C1-N2-C4-C5 65°; N2 on C4 axial; C15 on C4 equatorial; C10 on C9 equatorial	0.00
2	C1-N2-C4-C5 -66°	1.34
3	C1-N2-C4-C5 -56°; N2 on C4 axial; C15 on C4 equatorial; C10 on C9 equatorial	1.37

O=C(NCO)Nc1ccc(Cl)cc1:

conformer	shape	relative energy (kcal/mol)
1	O1-C2-N3-C4 -7°; C2-N3-C4-O5 -64°; N3-C4-O5-H17 69°; O1-C2-N6-C7 5°; C2-N6-C7-C8 -176°; hydrogen bond O5-H···O1 2.30 Å	0.00
2	O1-C2-N3-C4 8°; C2-N3-C4-O5 62°; N3-C4-O5-H17 -68°; O1-C2-N6-C7 180°; C2-N6-C7-C8 135°; hydrogen bond O5-H···O1 2.26 Å	0.42
3	O1-C2-N3-C4 -156°; C2-N3-C4-O5 -75°; N3-C4-O5-H17 -57°; O1-C2-N6-C7 0°; C2-N6-C7-C8 7°; hydrogen bond N6-H···O5 2.09 Å	0.92
4	O1-C2-N3-C4 -11°; C2-N3-C4-O5 -64°; N3-C4-O5-H17 69°; O1-C2-N6-C7 -176°; C2-N6-C7-C8 118°	1.24

C#CC[C@H]1CN1c1ccc(OC)cc1:

conformer	shape	relative energy (kcal/mol)
1	C2-C3-C4-C5 -153°; C5-N6-C7-C8 -131°; C9-C10-O11-C12 -180°	0.00
2	C2-C3-C4-C5 -154°; C5-N6-C7-C8 53°; C9-C10-O11-C12 179°	0.03
3	C2-C3-C4-C5 89°; C5-N6-C7-C8 55°; C9-C10-O11-C12 0°	0.33
4	C2-C3-C4-C5 88°; C5-N6-C7-C8 54°; C9-C10-O11-C12 180°	0.37